Enthalpies of homolysis (computed, isolated molecules, 298.15 K, some bonds left out, ±1.9 kJ/mol)

**O=[N+]([O-])COC(F)(F)F**

bond,radicals formed,enthalpy of homolysis (kJ/mol)
C-O,[CH2][N+](=O)[O-] + [O]C(F)(F)F,390.7
C-O,[O]C[N+](=O)[O-] + F[C](F)F,419.7
C-F,O=[N+]([O-])CO[C](F)F + [F],533.0
C-H,O=[N+]([O-])[CH]OC(F)(F)F + [H],411.0
C-N,O=[N+][O-] + [CH2]OC(F)(F)F,236.0

**CCOC1SCCS1**

bond,radicals formed,enthalpy of homolysis (kJ/mol)
C-C,[CH3] + [CH2]OC1SCCS1,372.3
C-O,[CH2]C + [O]C1SCCS1,337.1
C-H,[CH2]COC1SCCS1 + [H],429.6
C-H,C[CH]OC1SCCS1 + [H],404.5
C-H,CCO[C]1SCCS1 + [H],383.5
C-H,CCOC1S[CH]CS1 + [H],384.9

**CC(=N)OCCF**

bond,radicals formed,enthalpy of homolysis (kJ/mol)
C-C,[CH3] + N=[C]OCCF,401.2
C-O,C[C]=N + [O]CCF,413.1
C-O,CC(=N)[O] + [CH2]CF,334.9
C-C,[CH2]OC(C)=N + [CH2]F,379.6
C-F,[CH2]COC(C)=N + [F],471.1
C-H,[CH2]C(=N)OCCF + [H],403.3
N-H,CC(=[N])OCCF + [H],412.3
C-H,CC(=N)O[CH]CF + [H],406.9
C-H,CC(=N)OC[CH]F + [H],415.8

**COC[SiH2]C1CO1**

bond,radicals formed,enthalpy of homolysis (kJ/mol)
C-O,[CH3] + [O]C[SiH2]C1CO1,318.8
C-O,C[O] + [CH2][SiH2]C1CO1,331.7
C-Si,[CH2]OC + [SiH2]C1CO1,339.2
C-Si,COC[SiH2] + [CH]1CO1,379.7
C-H,[CH2]OC[SiH2]C1CO1 + [H],403.7
C-H,CO[CH][SiH2]C1CO1 + [H],376.9
Si-H,COC[SiH]C1CO1 + [H],388.3
C-H,COC[SiH2][C]1CO1 + [H],405.2
C-H,COC[SiH2]C1[CH]O1 + [H],433.6

**C=Cc1cccc(S)c1**

bond,radicals formed,enthalpy of homolysis (kJ/mol)
C-C,[CH]=C + Sc1c[c]ccc1,484.2
C-S,C=Cc1c[c]ccc1 + [SH],366.4
C-H,[CH]=Cc1cccc(S)c1 + [H],463.8
C-H,C=[C]c1cccc(S)c1 + [H],432.0
C-H,C=Cc1[c]ccc(S)c1 + [H],472.2
C-H,C=Cc1c[c]cc(S)c1 + [H],470.8
C-H,C=Cc1cc[c]c(S)c1 + [H],473.4
S-H,C=Cc1cccc([S])c1 + [H],336.3
C-H,C=Cc1[c]c(S)ccc1 + [H],472.1